Calculated electron affinities of radicals (gas phase, 298.15 K, from a machine-learned potential, ±0.02 eV)

| radical | anion | electron affinity (eV) |
| --- | --- | --- |
| C#CN([O])c1ccco1 | C#CN([O-])c1ccco1 | 1.627 |
| [C]#CN(O)c1ccco1 | [C-]#CN(O)c1ccco1 | 2.647 |
| [NH]C(=O)C=CCCO | [NH-]C(=O)C=CCCO | 3.214 |